## Calculated reaction enthalpies from bond strengths (gas phase, 298.15 K, bond dissociation enthalpies in kcal/mol, from a machine-learned potential, ±0.5 kcal/mol)

CN(C)CNCC=O + ammonia, N -> CN(C)N + CNCC=O
Broken: N-C in CN(C)CNCC=O 75.2, N-H in ammonia, N 107.2
Formed: N-N in CN(C)N 62.4, C-H in CNCC=O 92.2
ΔH = 182.4 - 154.6 = 27.8 kcal/mol

CN(C)CNCF + chloromethane, CCl -> methane, C + CN(C)C(Cl)NCF
Broken: H-C in CN(C)CNCF 92.9, C-Cl in chloromethane, CCl 83.6
Formed: H-C in methane, C 104.7, C-Cl in CN(C)C(Cl)NCF 83.6
ΔH = 176.5 - 188.3 = -11.8 kcal/mol